# Conformers, computed (isolated molecules, atoms numbered as in the SMILES, hydrogens last, ±0.1 kcal/mol)

## O/N=C\Oc1nnon1

conformer	shape	ΔE (kcal/mol)
1	H10-O1-N2-C3 -180°; N2-C3-O4-C5 180°; C3-O4-C5-N6 -178°	0.00
2	H10-O1-N2-C3 178°; N2-C3-O4-C5 -59°; C3-O4-C5-N6 156°	1.83
3	H10-O1-N2-C3 0°; N2-C3-O4-C5 -180°; C3-O4-C5-N6 -179°	2.83
4	H10-O1-N2-C3 0°; N2-C3-O4-C5 180°; C3-O4-C5-N6 0°	3.59

## O/N=C/S[C@@H]1OC[C@@H](B(O)O)[C@@H]2CC[C@]12Cc1nnon1

conformer	shape	ΔE (kcal/mol)
1	H22-O1-N2-C3 -179°; N2-C3-S4-C5 -161°; C3-S4-C5-O6 -67°; C7-C8-B9-O10 -29°; C8-B9-O10-H28 -178°	0.00
2	H22-O1-N2-C3 -179°; N2-C3-S4-C5 -159°; C3-S4-C5-O6 -68°; C7-C8-B9-O10 -139°; C8-B9-O10-H28 2°	1.78
3	H22-O1-N2-C3 178°; N2-C3-S4-C5 151°; C3-S4-C5-O6 -71°; C7-C8-B9-O10 -149°; C8-B9-O10-H28 5°; hydrogen bond O11-H···O6 1.97 Å	2.65
4	H22-O1-N2-C3 179°; N2-C3-S4-C5 163°; C3-S4-C5-O6 -75°; C7-C8-B9-O10 145°; C8-B9-O10-H28 177°	2.90
5	H22-O1-N2-C3 179°; N2-C3-S4-C5 158°; C3-S4-C5-O6 -58°; C7-C8-B9-O10 146°; C8-B9-O10-H28 179°	3.72

## O/N=C/S[C@@H]1OC[C@H](B(O)O)[C@@H]2CC[C@@]12Cc1nnon1

conformer	shape	ΔE (kcal/mol)
1	H22-O1-N2-C3 177°; N2-C3-S4-C5 1°; C3-S4-C5-O6 -164°; C7-C8-B9-O10 17°; C8-B9-O10-H28 178°; S4 on C5 equatorial; B9 on C8 axial; C13 on C12 equatorial; C14 on C15 equatorial; C16 on C15 axial	0.00
2	H22-O1-N2-C3 -179°; N2-C3-S4-C5 -156°; C3-S4-C5-O6 -61°; C7-C8-B9-O10 -167°; C8-B9-O10-H28 -176°; S4 on C5 equatorial; B9 on C8 axial; C13 on C12 equatorial; C14 on C15 equatorial; C16 on C15 axial	0.63
3	H22-O1-N2-C3 -179°; N2-C3-S4-C5 -158°; C3-S4-C5-O6 -64°; C7-C8-B9-O10 -167°; C8-B9-O10-H28 -176°; S4 on C5 equatorial; B9 on C8 axial; C13 on C12 equatorial; C14 on C15 equatorial; C16 on C15 axial	1.04
4	H22-O1-N2-C3 -176°; N2-C3-S4-C5 -140°; C3-S4-C5-O6 179°; C7-C8-B9-O10 15°; C8-B9-O10-H28 178°; S4 on C5 equatorial; B9 on C8 axial; C13 on C12 equatorial; C14 on C15 equatorial; C16 on C15 axial	1.29
5	H22-O1-N2-C3 0°; N2-C3-S4-C5 -85°; C3-S4-C5-O6 -61°; C7-C8-B9-O10 -165°; C8-B9-O10-H28 -175°; S4 on C5 equatorial; B9 on C8 axial; C13 on C12 equatorial; C14 on C15 equatorial; C16 on C15 axial	6.74

## O/N=C\Sc1ccccc1

conformer	shape	ΔE (kcal/mol)
1	H11-O1-N2-C3 -179°; N2-C3-S4-C5 176°; C3-S4-C5-C6 126°	0.00
2	H11-O1-N2-C3 -180°; N2-C3-S4-C5 -180°; C3-S4-C5-C6 90°	0.21
3	H11-O1-N2-C3 -9°; N2-C3-S4-C5 136°; C3-S4-C5-C6 138°	4.43

## O/N=C\Sc1cnc(F)o1

conformer	shape	ΔE (kcal/mol)
1	H11-O1-N2-C3 180°; N2-C3-S4-C5 -180°; C3-S4-C5-C6 -102°	0.00
2	H11-O1-N2-C3 -179°; N2-C3-S4-C5 -20°; C3-S4-C5-C6 -90°	3.36

## O/N=C/c1[nH]c(C(F)F)nc1Cc1nnc(F)c(C(F)(F)F)n1

conformer	shape	ΔE (kcal/mol)
1	H24-O1-N2-C3 179°; N2-C3-C4-N5 0°; N5-C6-C7-F8 51°; N10-C11-C12-C13 97°; C11-C12-C13-N14 -117°	0.00
2	H24-O1-N2-C3 179°; N2-C3-C4-N5 1°; N5-C6-C7-F8 67°; N10-C11-C12-C13 97°; C11-C12-C13-N14 -119°	0.01
3	H24-O1-N2-C3 179°; N2-C3-C4-N5 2°; N5-C6-C7-F8 64°; N10-C11-C12-C13 93°; C11-C12-C13-N14 -118°	0.01
4	H24-O1-N2-C3 -179°; N2-C3-C4-N5 -1°; N5-C6-C7-F8 -56°; N10-C11-C12-C13 -100°; C11-C12-C13-N14 -83°	0.37
5	H24-O1-N2-C3 179°; N2-C3-C4-N5 2°; N5-C6-C7-F8 -60°; N10-C11-C12-C13 95°; C11-C12-C13-N14 81°	0.40